Heats of reaction (computed, isolated molecules, 298.15 K, ±0.7 kcal/mol)

reaction: heat of reaction (kcal/mol)
- O=[N+]([O-])c1ncc(Cl)cc1S + O (water) -> Sc1cncc(Cl)c1 + O[N+](=O)[O-] (nitric acid): 25.6
- Sc1cc(Cl)cnc1Cl + Cl (hydrogen chloride) -> Sc1cncc(Cl)c1 + ClCl (chlorine): 30.2
- Sc1cncc(S)c1Cl + Cl (hydrogen chloride) -> Sc1cncc(S)c1 + ClCl (chlorine): 28.4
- O=[N+]([O-])c1ncc(S)cc1S + O (water) -> Sc1cncc(S)c1 + O[N+](=O)[O-] (nitric acid): 26.4
- Clc1ccc(-c2cncc(C3CC3)c2)cc1 + Cl (hydrogen chloride) -> c1ccc(-c2cncc(C3CC3)c2)cc1 + ClCl (chlorine): 29.3
- CC(C)c1cncc(-c2ccccc2)c1 -> c1ccc(-c2cncc(C3CC3)c2)cc1 + [H][H] (hydrogen): 36.7
- ClC1CC1c1cncc(Cc2ccccc2)c1 + Cl (hydrogen chloride) -> c1ccc(Cc2cncc(C3CC3)c2)cc1 + ClCl (chlorine): 27.1
- O=[N+]([O-])c1ccc(Cc2cncc(C3CC3)c2)cc1 + O (water) -> c1ccc(Cc2cncc(C3CC3)c2)cc1 + O[N+](=O)[O-] (nitric acid): 29.6